## Tautomeric equilibria (computed, isolated molecules, 298.15 K, from a machine-learned potential, ±1.7 kJ/mol)

{"tautomer_a": "O=NCC1C2CCCC21", "tautomer_b": "ON=CC1C2CCCC12", "delta_h_a_to_b_kj_per_mol": -69, "delta_g_a_to_b_kj_per_mol": -68, "b_at_equilibrium": ">99"}